Isomers of C6H14NO2PS2, calculated (gas phase, 298.15 K, ±0.9 kJ/mol)

| isomer | relative enthalpy (kJ/mol) |
| --- | --- |
| CP(C)[C@H]1C[C@H](S(N)(=O)=O)CS1 | 0.0 |
| CP(C)[C@H]1C[C@@H](S(N)(=O)=O)CS1 | 1.1 |